## Bonds broken and formed (computed, gas phase, 298.15 K, bond dissociation enthalpies in kcal/mol, ±0.5 kcal/mol)

CSSCP(C)C + methane, C -> CCSSCP(C)C + hydrogen, [H][H]: ΔH 11.2 kcal/mol
  broken: C-H in CSSCP(C)C 95.6, C-H in methane, C 104.7
  formed: C-C in CCSSCP(C)C 85.0, H-H in hydrogen, [H][H] 104.1